Conformers (computed, gas phase, atoms numbered as in the SMILES, hydrogens last, ±0.004 eV)

**CN(C)CC(=O)OCF**

conformer: shape | relative energy (eV)
- 1: C1-N2-C4-C5 65°; N2-C4-C5-O6 0°; C4-C5-O7-C8 -176°; C5-O7-C8-F9 84° | 0.000
- 2: C1-N2-C4-C5 -70°; N2-C4-C5-O6 0°; C4-C5-O7-C8 -177°; C5-O7-C8-F9 84° | 0.022
- 3: C1-N2-C4-C5 -65°; N2-C4-C5-O6 77°; C4-C5-O7-C8 173°; C5-O7-C8-F9 -84° | 0.044
- 4: C1-N2-C4-C5 -66°; N2-C4-C5-O6 76°; C4-C5-O7-C8 179°; C5-O7-C8-F9 85° | 0.058
- 5: C1-N2-C4-C5 174°; N2-C4-C5-O6 135°; C4-C5-O7-C8 177°; C5-O7-C8-F9 -83° | 0.058

**CN(C)CC(=O)OCO**

- 1: C1-N2-C4-C5 -70°; N2-C4-C5-O6 -4°; C4-C5-O7-C8 178°; C5-O7-C8-O9 68°; O7-C8-O9-H20 -74°; hydrogen bond O9-H···O6 2.20 Å | 0.000
- 2: C1-N2-C4-C5 62°; N2-C4-C5-O6 78°; C4-C5-O7-C8 176°; C5-O7-C8-O9 68°; O7-C8-O9-H20 -73°; hydrogen bond O9-H···O6 2.20 Å | 0.022
- 3: C1-N2-C4-C5 -66°; N2-C4-C5-O6 149°; C4-C5-O7-C8 -178°; C5-O7-C8-O9 -67°; O7-C8-O9-H20 74°; hydrogen bond O9-H···O6 2.20 Å | 0.025
- 4: C1-N2-C4-C5 168°; N2-C4-C5-O6 101°; C4-C5-O7-C8 176°; C5-O7-C8-O9 68°; O7-C8-O9-H20 -73°; hydrogen bond O9-H···O6 2.19 Å | 0.037
- 5: C1-N2-C4-C5 -65°; N2-C4-C5-O6 2°; C4-C5-O7-C8 -179°; C5-O7-C8-O9 178°; O7-C8-O9-H20 69° | 0.136

**CN(C)CC(=O)OC[N+](=O)[O-]**

- 1: C1-N2-C4-C5 65°; N2-C4-C5-O6 -3°; C4-C5-O7-C8 173°; C5-O7-C8-N9 -79°; O7-C8-N9-O10 -176° | 0.000
- 2: C1-N2-C4-C5 72°; N2-C4-C5-O6 -5°; C4-C5-O7-C8 173°; C5-O7-C8-N9 -79°; O7-C8-N9-O10 5° | 0.020